# Calculated conformers (gas phase, atoms numbered as in the SMILES, hydrogens last, from a machine-learned potential, ±0.004 eV)

## O=C1C=CC[C@@H](c2ccc([N+](=O)[O-])cc2)C1

conformer  shape                                  relative energy (eV)
1          C5-C6-C7-C8 65°; C9-C10-N11-O12 -180°  0.000
2          C5-C6-C7-C8 15°; C9-C10-N11-O12 -179°  0.067

## c1ncc2c(n1)[C@@H]1CCCC[C@@H]1CCCN2

conformer  shape                                  relative energy (eV)
1          C5 on C7 equatorial; C13 on C12 axial  0.000
2          differs in other angles                0.053
3          C5 on C7 equatorial; C13 on C12 axial  0.097
4          differs in other angles                0.212
5          differs in other angles                0.302